# Bond dissociation enthalpy by substituent (computed, isolated molecules, 298.15 K, machine-learned potential, ±0.02 eV)

substituent      molecule                  product                           bond dissociation enthalpy (eV)
dimethylamino    CCc1cc(N(C)C)n[nH]1       CCc1[c]c(N(C)C)n[nH]1 + [H]       5.193
aminomethyl      CCc1cc(CN)n[nH]1          CCc1[c]c(CN)n[nH]1 + [H]          5.204
cyclopropyl      CCc1cc(C2CC2)n[nH]1       CCc1[c]c(C2CC2)n[nH]1 + [H]       5.206
benzyl           CCc1cc(Cc2ccccc2)n[nH]1   CCc1[c]c(Cc2ccccc2)n[nH]1 + [H]   5.214
H                CCc1ccn[nH]1              CCc1[c]cn[nH]1 + [H]              5.219
hydroxymethyl    CCc1cc(CO)n[nH]1          CCc1[c]c(CO)n[nH]1 + [H]          5.228
methoxycarbonyl  CCc1cc(C(=O)OC)n[nH]1     CCc1[c]c(C(=O)OC)n[nH]1 + [H]     5.282
fluoro           CCc1cc(F)n[nH]1           CCc1[c]c(F)n[nH]1 + [H]           5.292
carbamoyl        CCc1cc(C(N)=O)n[nH]1      CCc1[c]c(C(N)=O)n[nH]1 + [H]      5.296
carboxy          CCc1cc(C(=O)O)n[nH]1      CCc1[c]c(C(=O)O)n[nH]1 + [H]      5.307
methylsulfonyl   CCc1cc(S(C)(=O)=O)n[nH]1  CCc1[c]c(S(C)(=O)=O)n[nH]1 + [H]  5.311

substituent      molecule                product                        bond dissociation enthalpy (eV)
methoxycarbonyl  COC(=O)CC(=N)OCCCl      [CH2]C(=O)OC + N=[C]OCCCl      3.911
carbamoyl        N=C(CC(N)=O)OCCCl       N=[C]OCCCl + [CH2]C(N)=O       4.034
cyclobutyl       N=C(CC1CCC1)OCCCl       N=[C]OCCCl + [CH2]C1CCC1       4.099
methyl           CCC(=N)OCCCl            [CH2]C + N=[C]OCCCl            4.100
ethyl            CCCC(=N)OCCCl           [CH2]CC + N=[C]OCCCl           4.128
H                CC(=N)OCCCl             [CH3] + N=[C]OCCCl             4.156
trimethylsilyl   C[Si](C)(C)CC(=N)OCCCl  [CH2][Si](C)(C)C + N=[C]OCCCl  4.182